Distorted molecules, calculated positions (Å) and forces (kJ/mol/Å, ±0.9). Atoms in the order of the SMILES, hydrogens last

# CC(=O)O/C=C/C(=O)OCC(N)=O

Energy above the relaxed shape: 138.9 kJ/mol

22
positions, forces
C -1.110 3.752 -3.058 9.9 33.9 49.3
C -0.628 3.218 -1.750 151.5 293.7 620.6
O -0.359 3.963 -0.556 -163.7 -466.8 -733.6
O -0.470 1.850 -1.836 -9.9 152.8 33.0
C -0.035 1.209 -0.717 14.9 -19.4 37.9
C 0.152 -0.110 -0.743 -5.1 7.7 -13.9
C 0.629 -0.778 0.472 3.7 -8.2 5.3
O 0.857 -0.240 1.533 -0.6 2.9 -1.4
O 0.782 -2.094 0.258 -2.3 5.3 -2.7
C 1.334 -2.867 1.333 1.0 -2.7 1.6
C 0.282 -3.371 2.316 2.9 4.8 -1.1
N -0.483 -2.415 2.890 -2.9 -1.5 2.2
O 0.176 -4.559 2.550 -1.2 -4.0 0.6
H -1.178 4.832 -3.002 -1.0 -1.4 -1.8
H -0.427 3.453 -3.850 6.0 -2.6 3.4
H -2.086 3.326 -3.285 -0.9 -2.5 6.1
H 0.144 1.823 0.153 -2.9 7.3 -4.4
H -0.029 -0.700 -1.628 0.1 -1.1 0.3
H 2.084 -2.277 1.859 -0.9 0.1 -0.7
H 1.782 -3.736 0.867 0.0 0.4 0.5
H -0.234 -1.445 2.796 -0.2 -0.3 1.1
H -1.138 -2.707 3.594 1.7 1.5 -2.1

# C=C[C@@H]1O[C@H]1S(C)(=O)=O

Energy above the relaxed shape: 88.9 kJ/mol

17
positions, forces
C 0.830 0.421 -3.289 64.9 61.1 65.3
C 0.714 -0.406 -2.205 17.1 623.0 -103.5
C 0.601 0.257 -0.902 -128.9 -431.5 159.3
O 1.223 -0.433 0.195 -34.4 -27.5 0.8
C -0.207 -0.492 0.201 136.6 -42.4 -254.8
S -0.953 0.436 1.434 -189.9 203.4 24.1
C -0.516 -0.336 2.896 244.8 -91.8 -70.5
O -2.368 0.300 1.245 -5.7 -45.9 -16.8
O -0.448 1.782 1.486 56.2 -56.6 -30.1
H 0.911 1.588 -3.178 -28.3 -249.5 -17.1
H 1.011 -0.010 -4.282 -32.6 36.6 40.6
H 0.681 -1.392 -2.271 -5.6 -401.4 -23.9
H 0.587 1.260 -0.788 18.7 300.2 0.8
H -0.728 -1.438 -0.115 67.5 90.2 63.7
H 0.598 -0.280 2.955 -80.1 -36.4 4.0
H -0.903 0.246 3.651 -95.4 131.6 164.1
H -0.914 -1.326 2.948 -4.9 -63.1 -5.8